## Electron affinities of radicals, computed (gas phase, 298.15 K, ±0.5 kcal/mol)

radical: anion, electron affinity (kcal/mol)
[CH2]S(=O)(=O)C=CN=[N+]=[N-]: [CH2-]S(=O)(=O)C=CN=[N+]=[N-], 58.3
[CH2]S(=O)C=CN=[N+]=[N-]: [CH2-]S(=O)C=CN=[N+]=[N-], 49.5
N#C[CH]C=CN=[N+]=[N-]: N#C[CH-]C=CN=[N+]=[N-], 45.3
[N-]=[N+]=NC=CB([O])O: [N-]=[N+]=NC=CB([O-])O, 78.1
[N-]=[N+]=NC=CC([NH])=O: [N-]=[N+]=NC=CC([NH-])=O, 72.6